# Computed conformers of C1CC[C@H]2[C@H](C1)CC[C@@H]1CCN[C@]12CC1CC[C@H]2NCN[C@@H]2CC1 (gas phase, atoms numbered as in the SMILES, hydrogens last, ±0.4 kJ/mol)

| conformer | shape | energy above the lowest (kJ/mol) |
| --- | --- | --- |
| 1 | N12-C13-C14-C15 43°; C13-C14-C15-C16 -171° | 0.0 |
| 2 | N12-C13-C14-C15 60°; C13-C14-C15-C16 -110° | 10.6 |
| 3 | N12-C13-C14-C15 176°; C13-C14-C15-C16 -102° | 12.7 |
| 4 | N12-C13-C14-C15 -48°; C13-C14-C15-C16 -98° | 14.2 |
| 5 | N12-C13-C14-C15 38°; C13-C14-C15-C16 60° | 17.3 |